# Calculated bonds broken and formed (gas phase, 298.15 K, bond dissociation enthalpies in kcal/mol, machine-learned potential, ±0.6 kcal/mol)

O=S(=O)(Nc1cnsc1)c1ccnnn1 + ammonia, N -> NS(=O)(=O)c1ccnnn1 + Nc1cnsc1
Broken: S-N in O=S(=O)(Nc1cnsc1)c1ccnnn1 64.7, N-H in ammonia, N 107.2
Formed: S-N in NS(=O)(=O)c1ccnnn1 80.8, N-H in Nc1cnsc1 89.5
ΔH = 171.9 - 170.3 = 1.6 kcal/mol

OCCC=NCc1ccccc1 + hydrogen fluoride, F -> FCCC=NCc1ccccc1 + water, O
Broken: C-O in OCCC=NCc1ccccc1 97.5, F-H in hydrogen fluoride, F 136.3
Formed: C-F in FCCC=NCc1ccccc1 113.2, O-H in water, O 118.6
ΔH = 233.8 - 231.8 = 2.0 kcal/mol